Reaction thermochemistry (computed, isolated molecules, 298.15 K, ±1 kcal/mol)

reaction                                                                                                     ΔH (kcal/mol)  ΔG (kcal/mol)
Cc1ccc(C(CN)Cc2ccncc2)cc1 + nitric acid, O[N+](=O)[O-] = Cc1ccc(C(CN)Cc2ccncc2)cc1[N+](=O)[O-] + water, O    -28.8          -26.3
Cc1ccc(C(CN)Cc2ccncc2)cc1 + methane, C = Cc1ccc(C(C)CN)cc1 + Cc1ccncc1                                       3.8            0.4
Cc1ccc(C(CN)Cc2ccncc2)cc1 + chlorine, ClCl = Cc1ccc(C(CN)Cc2ccncc2)cc1Cl + hydrogen chloride, Cl             -30.5          -29.1
Cc1ccc(C(CN)Cc2ccncc2)cc1 + nitric acid, O[N+](=O)[O-] = Cc1ccc(C(CN)Cc2ccncc2)c([N+](=O)[O-])c1 + water, O  -27.9          -26.1
Cc1ccc(C(CN)Cc2ccncc2)cc1 + chlorine, ClCl = Cc1ccc(C(CN)Cc2ccncc2)c(Cl)c1 + hydrogen chloride, Cl           -29.5          -28.2
Cc1ccc(C(CN)Cc2ccncc2)cc1 + chlorine, ClCl = Cc1ccc(C(CN)C(Cl)c2ccncc2)cc1 + hydrogen chloride, Cl           -28.9          -28.0
Cc1ccc(C(CN)Cc2ccncc2)cc1 + chlorine, ClCl = Cc1ccc(C(Cl)(CN)Cc2ccncc2)cc1 + hydrogen chloride, Cl           -31.2          -29.5